Spiral of single atoms of S, S29, computed

Start (Å):
S (-0.57, 1.24, -0.00); S (-2.23, -0.04, 0.05); S (-1.74, -2.24, -0.04); S (0.20, -3.35, -0.06); S (2.44, -2.83, 0.09); S (3.97, -1.28, -0.03); S (4.43, 0.99, 0.02); S (3.79, 3.05, -0.01); S (2.22, 4.61, 0.04); S (0.15, 5.38, 0.04); S (-2.08, 5.27, 0.05); S (-4.09, 4.26, 0.05); S (-5.58, 2.53, -0.01); S (-6.42, 0.49, -0.06); S (-6.49, -1.67, 0.14); S (-5.82, -3.94, 0.04); S (-4.41, -5.79, 0.02); S (-2.49, -6.96, 0.14); S (-0.42, -7.53, -0.07); S (1.96, -7.52, -0.05); S (4.11, -6.84, -0.06); S (5.83, -5.59, 0.07); S (7.34, -3.99, 0.02); S (8.39, -1.89, 0.03); S (8.77, 0.44, 0.06); S (8.45, 2.58, -0.11); S (7.71, 4.66, -0.08); S (6.40, 6.44, -0.06); S (4.91, 8.24, 0.11)

Relaxed: S8, S5, 3 S4 and 2 S2
Energy released: 560 kcal/mol, ±2%

Heated to 2200 K, 1.5 ps at each temperature: S4, S3 and 11 S2